Bonds broken and formed, calculated (isolated molecules, 298.15 K, bond dissociation enthalpies in kcal/mol, from a machine-learned potential, ±0.6 kcal/mol)

CS(=O)(=O)COC(=O)c1ccccc1 + Br → CS(=O)(=O)COC(=O)c1cccc(Br)c1 + [H][H]: ΔH 14.7 kcal/mol
  broken: C-H in CS(=O)(=O)COC(=O)c1ccccc1 113.3, Br-H in Br 87.2
  formed: C-Br in CS(=O)(=O)COC(=O)c1cccc(Br)c1 81.7, H-H in [H][H] 104.1